Computed electron affinities of radicals (gas phase, 298.15 K, ±2 kJ/mol)

| radical | anion | electron affinity (kJ/mol) |
| --- | --- | --- |
| [CH2]C(=O)OC(CC#N)N(C)C | [CH2-]C(=O)OC(CC#N)N(C)C | 218.9 |
| CC#Cc1cccc([N]C(C)=O)c1 | CC#Cc1cccc([N-]C(C)=O)c1 | 266.0 |
| [CH2]C(=O)Nc1cccc(C#CC)c1 | [CH2-]C(=O)Nc1cccc(C#CC)c1 | 191.3 |
| CC(C)(Cl)CC[NH] | CC(C)(Cl)CC[NH-] | 108.9 |
| [C]#CCC=CC=CCO | [C-]#CCC=CC=CCO | 301.9 |
| C#CCC=CC=CC[O] | C#CCC=CC=CC[O-] | 206.0 |
| CS(=O)[CH]C(=O)OC(=O)COc1ccccc1 | CS(=O)[CH-]C(=O)OC(=O)COc1ccccc1 | 321.9 |
| CS(=O)CC(=O)OC(=O)[CH]Oc1ccccc1 | CS(=O)CC(=O)OC(=O)[CH-]Oc1ccccc1 | 262.8 |
| CCc1nc(C[O])c[nH]1 | CCc1nc(C[O-])c[nH]1 | 175.3 |
| CCC1=NC(CO)=C[N]1 | CCc1nc(CO)c[n-]1 | 254.5 |
| C[Si](C)(C)C1(S([NH])(=O)=O)CCOC1 | C[Si](C)(C)C1(S([NH-])(=O)=O)CCOC1 | 337.1 |
| [CH2]C(=O)Oc1cc(C(C)(C)C)[nH]n1 | [CH2-]C(=O)Oc1cc(C(C)(C)C)[nH]n1 | 195.6 |
| CC(=O)OC1=N[N]C(C(C)(C)C)=C1 | CC(=O)Oc1cc(C(C)(C)C)[n-]n1 | 296.3 |